## Conformers (calculated, isolated molecules, atoms numbered as in the SMILES, hydrogens last, machine-learned potential, ±0.4 kJ/mol)

### C=C[C@]12C[C@H]3C[C@H](C(C)=O)N[C@H]3S[C@H]1CCCN2

| conformer | shape | relative energy (kJ/mol) |
| --- | --- | --- |
| 1 | C1-C2-C3-C4 -130°; C6-C7-C8-C9 69°; C2 on C3 axial; N18 on C3 equatorial; C6 on C5 equatorial; N11 on C12 axial; C15 on C14 axial; C2 on C3 equatorial; C4 on C3 axial; S13 on C14 equatorial | 0.0 |
| 2 | C1-C2-C3-C4 -129°; C6-C7-C8-C9 63°; C2 on C3 axial; N18 on C3 equatorial; C6 on C5 equatorial; N11 on C12 axial; C15 on C14 axial; C2 on C3 equatorial; C4 on C3 axial; S13 on C14 equatorial | 0.2 |
| 3 | C1-C2-C3-C4 105°; C6-C7-C8-C9 59° | 10.0 |
| 4 | C1-C2-C3-C4 -26°; C6-C7-C8-C9 -83°; C2 on C3 axial; N18 on C3 equatorial; C6 on C5 equatorial; N11 on C12 axial; C15 on C14 axial; C2 on C3 equatorial; C4 on C3 axial; S13 on C14 equatorial | 11.9 |
| 5 | C1-C2-C3-C4 -25°; C6-C7-C8-C9 -178°; C2 on C3 axial; N18 on C3 equatorial; C6 on C5 equatorial; N11 on C12 axial; C15 on C14 axial; C2 on C3 equatorial; C4 on C3 axial; S13 on C14 equatorial | 13.2 |

### C=C[C@]12C[C@H]3C[C@H](C(C)=O)N[C@@H]3S[C@H]1CCCN2

| conformer | shape | relative energy (kJ/mol) |
| --- | --- | --- |
| 1 | C1-C2-C3-C4 -130°; C6-C7-C8-C9 81°; C2 on C3 axial; N18 on C3 equatorial; C6 on C5 equatorial; N11 on C12 equatorial; C15 on C14 axial; C2 on C3 equatorial; C4 on C3 axial; S13 on C14 equatorial; hydrogen bond N11-H···O10 2.15 Å | 0.0 |
| 2 | C1-C2-C3-C4 -131°; C6-C7-C8-C9 70°; C2 on C3 axial; N18 on C3 equatorial; C6 on C5 equatorial; N11 on C12 equatorial; C15 on C14 axial; C2 on C3 equatorial; C4 on C3 axial; S13 on C14 equatorial; hydrogen bond N11-H···O10 2.13 Å | 1.8 |
| 3 | C1-C2-C3-C4 -21°; C6-C7-C8-C9 180°; C2 on C3 axial; N18 on C3 equatorial; C6 on C5 equatorial; N11 on C12 equatorial; C15 on C14 axial; C2 on C3 equatorial; C4 on C3 axial; S13 on C14 equatorial | 10.2 |
| 4 | C1-C2-C3-C4 -130°; C6-C7-C8-C9 176°; C2 on C3 axial; N18 on C3 equatorial; C6 on C5 equatorial; N11 on C12 equatorial; C15 on C14 axial; C2 on C3 equatorial; C4 on C3 axial; S13 on C14 equatorial | 10.6 |
| 5 | C1-C2-C3-C4 -21°; C6-C7-C8-C9 -105°; C2 on C3 axial; N18 on C3 equatorial; C6 on C5 equatorial; N11 on C12 equatorial; C15 on C14 axial; C2 on C3 equatorial; C4 on C3 axial; S13 on C14 equatorial | 15.2 |

### CC(=O)OC[C@](O)([SiH3])C#N

| conformer | shape | relative energy (kJ/mol) |
| --- | --- | --- |
| 1 | C1-C2-O4-C5 180°; C2-O4-C5-C6 66°; O4-C5-C6-O7 -95°; C5-C6-O7-H16 47°; hydrogen bond O7-H···O3 1.85 Å | 0.0 |
| 2 | C1-C2-O4-C5 -179°; C2-O4-C5-C6 -89°; O4-C5-C6-O7 61°; C5-C6-O7-H16 28°; hydrogen bond O7-H···O3 2.09 Å | 4.6 |
| 3 | C1-C2-O4-C5 179°; C2-O4-C5-C6 -177°; O4-C5-C6-O7 -58°; C5-C6-O7-H16 54° | 6.1 |
| 4 | C1-C2-O4-C5 -178°; C2-O4-C5-C6 178°; O4-C5-C6-O7 172°; C5-C6-O7-H16 177° | 14.1 |

### C=C(CCl)CO/C=C/[N+](=O)[O-]

| conformer | shape | relative energy (kJ/mol) |
| --- | --- | --- |
| 1 | C1-C2-C3-Cl4 -117°; C1-C2-C5-O6 -123°; C2-C5-O6-C7 -178°; C5-O6-C7-C8 0°; C7-C8-N9-O10 -179° | 0.0 |
| 2 | C1-C2-C3-Cl4 116°; C1-C2-C5-O6 135°; C2-C5-O6-C7 -74°; C5-O6-C7-C8 1°; C7-C8-N9-O10 179° | 1.9 |
| 3 | C1-C2-C3-Cl4 -115°; C1-C2-C5-O6 -120°; C2-C5-O6-C7 69°; C5-O6-C7-C8 -177°; C7-C8-N9-O10 -180° | 4.4 |
| 4 | C1-C2-C3-Cl4 -119°; C1-C2-C5-O6 -9°; C2-C5-O6-C7 -79°; C5-O6-C7-C8 3°; C7-C8-N9-O10 179° | 5.4 |
| 5 | C1-C2-C3-Cl4 2°; C1-C2-C5-O6 123°; C2-C5-O6-C7 179°; C5-O6-C7-C8 1°; C7-C8-N9-O10 1° | 5.8 |

### COP(=O)(OC)c1ccc(SC)o1

| conformer | shape | relative energy (kJ/mol) |
| --- | --- | --- |
| 1 | C1-O2-P3-O4 56°; O2-P3-O5-C6 172°; O2-P3-C7-C8 -121°; C9-C10-S11-C12 127° | 0.0 |
| 2 | C1-O2-P3-O4 -49°; O2-P3-O5-C6 176°; O2-P3-C7-C8 -129°; C9-C10-S11-C12 -1° | 2.2 |
| 3 | C1-O2-P3-O4 57°; O2-P3-O5-C6 171°; O2-P3-C7-C8 -124°; C9-C10-S11-C12 1° | 2.5 |
| 4 | C1-O2-P3-O4 48°; O2-P3-O5-C6 -174°; O2-P3-C7-C8 128°; C9-C10-S11-C12 -179° | 3.5 |
| 5 | C1-O2-P3-O4 -52°; O2-P3-O5-C6 -45°; O2-P3-C7-C8 -133°; C9-C10-S11-C12 -2° | 5.6 |

### C#CC[C@](O)(CF)OC

| conformer | shape | relative energy (kJ/mol) |
| --- | --- | --- |
| 1 | C2-C3-C4-O5 -53°; C3-C4-O5-H13 48°; C3-C4-C6-F7 -63°; C3-C4-O8-C9 177° | 0.0 |
| 2 | C2-C3-C4-O5 -178°; C3-C4-O5-H13 -168°; C3-C4-C6-F7 165°; C3-C4-O8-C9 -56° | 0.2 |
| 3 | C2-C3-C4-O5 54°; C3-C4-O5-H13 46°; C3-C4-C6-F7 -65°; C3-C4-O8-C9 174° | 3.4 |
| 4 | C2-C3-C4-O5 -50°; C3-C4-O5-H13 43°; C3-C4-C6-F7 53°; C3-C4-O8-C9 -175° | 3.8 |
| 5 | C2-C3-C4-O5 65°; C3-C4-O5-H13 -166°; C3-C4-C6-F7 168°; C3-C4-O8-C9 -64° | 4.4 |